# Bond dissociation enthalpies of COC(=O)CC(C)SC (computed, isolated molecules, 298.15 K, from a machine-learned potential, ±2 kJ/mol)

bond: radicals formed; bond dissociation enthalpy (kJ/mol)
C-H: [CH2]C(CC(=O)OC)SC + [H]; 421.4
C-O: C[O] + CSC(C)C[C]=O; 418.9
C-H: [CH2]OC(=O)CC(C)SC + [H]; 416.0
C-H: COC(=O)[CH]C(C)SC + [H]; 390.8
C-H: [CH2]SC(C)CC(=O)OC + [H]; 390.0
C-C: CO[C]=O + [CH2]C(C)SC; 387.5
C-H: COC(=O)C[C](C)SC + [H]; 383.7
C-O: [CH3] + CSC(C)CC([O])=O; 367.9
C-C: COC(=O)C[CH]SC + [CH3]; 346.6
C-C: [CH2]C(=O)OC + C[CH]SC; 329.0
C-S: COC(=O)CC(C)[S] + [CH3]; 309.1
C-S: C[CH]CC(=O)OC + C[S]; 300.9